Isomers (computed, isolated molecules, 298.15 K)

C8H9FO (±0.5 kcal/mol)

isomer: enthalpy above the lowest of these (kcal/mol)
C[C@@H](F)Oc1ccccc1: 0.0
OC[C@@H](F)c1ccccc1: 2.6
OCCc1ccc(F)cc1: 3.0
FCCOc1ccccc1: 12.2
COCc1ccc(F)cc1: 14.3
C#CC/C=C/O[C@@H](F)C=C: 75.0
C=C[C@@H](C#CC)O/C=C\F: 83.5
C#CC[C@@H](C=C)O/C=C\F: 84.0

C13H20N2O (±0.3 kcal/mol)

CO/C(Cc1ccc(N)cc1)=N/CC(C)C: 0.0
CO/C(Cc1ccc(N)cc1)=N\CC(C)C: 4.5

C13H25NO (±0.2 kcal/mol)

COCC[C@@]1(N)C[C@H]2CCCCC[C@H]2C1: 0.0
COCCC1(N)C[C@@H]2CCCCC[C@H]2C1: 1.0
COCC[C@]1(N)C[C@H]2CCCCC[C@H]2C1: 1.9

C11H23NO (±0.2 kcal/mol)

CC[C@@]1(C(C)(C)C)CCC[C@H]1NO: 0.0
CC[C@@]1(C(C)(C)C)CCC[C@@H]1NO: 3.1

C13H21F2N3O (±0.8 kcal/mol)

CNc1c[nH]c(C(F)(F)OCC2CCCCCC2)n1: 0.0
C[C@@H]1CC[C@@H](Cc2[nH]cnc2NO)CC[C@H]1C(F)F: 28.5

C6H7BrO3 (±0.2 kcal/mol)

O=C(/C=C/[C@@H]1CO1)OCBr: 0.0
O=C(/C=C\[C@@H]1CO1)OCBr: 2.8

C4H9NOS (±0.3 kcal/mol)

CC(=O)NCCS: 0.0
C/N=C(\O)CSC: 17.1
C/N=C(\CS)OC: 28.2
C/N=C(\C)[S@@](C)=O: 42.4

C14H20N2 (±0.3 kcal/mol)

C=C[C@@H](C[C@H](C=C)N(C)C)c1ccncc1: 0.0
C=C[C@H](C[C@H](C=C)N(C)C)c1ccncc1: 0.7